**Bond strengths (computed, isolated molecules, 298.15 K, some bonds left out, ±0.5 kcal/mol)**

ON=Cc1ncns1

bond: radicals formed; bond dissociation enthalpy (kcal/mol)
- C-H: ON=Cc1n[c]ns1 + hydrogen atom, [H]; 114.1
- C-C: [CH]=NO + [c]1ncns1; 113.7
- O-H: [O]N=Cc1ncns1 + hydrogen atom, [H]; 84.2
- N-O: hydroxyl radical, [OH] + [N]=Cc1ncns1; 66.0

ON=Cc1ncon1

- C-H: ON=Cc1n[c]on1 + hydrogen atom, [H]; 119.4
- C-C: [CH]=NO + [c]1ncon1; 116.6
- C-H: ON=[C]c1ncon1 + hydrogen atom, [H]; 107.7
- O-H: [O]N=Cc1ncon1 + hydrogen atom, [H]; 83.8
- N-O: hydroxyl radical, [OH] + [N]=Cc1ncon1; 64.0